## Proton affinities, calculated (gas phase, 298.15 K, from a machine-learned potential, ±1.8 kJ/mol)

### C=CCC=CO

| ion formed | atom | proton affinity (kJ/mol) |
| --- | --- | --- |
| C=CCC=C[OH2+] | O | 778.9 |

### BCO

| ion formed | atom | proton affinity (kJ/mol) |
| --- | --- | --- |
| BC[OH2+] | O | 771.5 |

### O=[N+]([O-])c1ccc2ccc(F)nc2c1

| ion formed | atom | proton affinity (kJ/mol) |
| --- | --- | --- |
| O=[N+]([O-])c1ccc2ccc(F)[nH+]c2c1 | N | 868.2 |